## Bonds broken and formed, calculated (isolated molecules, 298.15 K, bond dissociation enthalpies in kJ/mol, machine-learned potential, ±2 kJ/mol)

CCCOCNC(C)=O + Br -> CCBr + COCNC(C)=O
Broken: C-C in CCCOCNC(C)=O 362.4, Br-H in Br 364.7
Formed: C-Br in CCBr 296.5, C-H in COCNC(C)=O 410.5
ΔH = 727.1 - 707.0 = 20.1 kJ/mol